Relaxed molecules, calculated positions (Å). Atoms in the order of the SMILES, hydrogens last

atom x y z
N1 0.253 -1.073 -1.356
C2 0.476 -0.387 -0.082
C3 -0.703 0.512 0.223
O4 -1.744 0.430 -0.614
N5 -0.773 1.319 1.206
O6 0.435 1.219 1.956
H7 0.444 -2.059 -1.286
H8 0.839 -0.698 -2.086
H9 0.571 -1.106 0.730
H10 1.383 0.213 -0.069
H11 -1.463 -0.232 -1.272
H12 0.281 1.863 2.649

Bonds of each atom but hydrogen, with their lengths:
N1: C2 1.464, H7 1.007, H8 1.008
C2: N1 1.464, C3 1.514, H9 1.089, H10 1.088
C3: C2 1.514, O4 1.338, N5 1.274
O4: C3 1.338, H11 0.975
N5: C3 1.274, O6 1.425
O6: N5 1.425, H12 0.958

Double bond: C3=N5

SMILES: NC/C(O)=N\O

atom x y z
C1 0.249 -1.545 -0.495
C2 0.177 -0.357 -1.446
C3 1.377 -0.343 -2.384
C4 0.100 0.967 -0.673
C5 -1.185 1.118 0.081
C6 -1.380 1.015 1.397
C7 -0.312 0.748 2.423
C8 -0.536 -0.533 3.102
N9 -0.728 -1.545 3.627
H10 1.162 -1.497 0.103
H11 0.265 -2.483 -1.049
H12 -0.599 -1.571 0.188
H13 -0.733 -0.448 -2.047
H14 2.302 -0.228 -1.815
H15 1.447 -1.275 -2.944
H16 1.316 0.479 -3.096
H17 0.185 1.794 -1.382
H18 0.965 1.033 -0.011
H19 -2.061 1.302 -0.529
H20 -2.384 1.118 1.788
H21 0.680 0.722 1.976
H22 -0.309 1.529 3.186

Bonds of each atom but hydrogen, with their lengths:
C1: C2 1.523, H10 1.092, H11 1.090, H12 1.089
C2: C1 1.523, C3 1.523, C4 1.535, H13 1.094
C3: C2 1.523, H14 1.092, H15 1.090, H16 1.089
C4: C2 1.535, C5 1.498, H17 1.093, H18 1.091
C5: C4 1.498, C6 1.334, H19 1.083
C6: C5 1.334, C7 1.505, H20 1.082
C7: C6 1.505, C8 1.467, H21 1.088, H22 1.092
C8: C7 1.467, N9 1.156
N9: C8 1.156

Double bond: C5=C6
Triple bond: C8#N9

SMILES: CC(C)C/C=C\CC#N

atom x y z
C1 2.686 2.062 -1.052
C2 1.375 2.279 -0.363
O3 0.942 3.334 0.009
O4 0.718 1.097 -0.222
C5 -0.532 1.141 0.375
C6 -1.210 0.014 0.569
C7 -0.754 -1.336 0.209
C8 -1.146 -2.492 1.098
C9 -1.779 -2.346 -0.250
H10 3.244 2.990 -1.065
H11 2.503 1.727 -2.072
H12 3.251 1.284 -0.545
H13 -0.875 2.125 0.647
H14 -2.182 0.110 1.034
H15 0.219 -1.394 -0.253
H16 -1.747 -2.261 1.964
H17 -0.423 -3.280 1.239
H18 -1.486 -3.034 -1.029
H19 -2.806 -2.018 -0.294

Bonds of each atom but hydrogen, with their lengths:
C1: C2 1.497, H10 1.083, H11 1.089, H12 1.087
C2: C1 1.497, O3 1.200, O4 1.360
O3: C2 1.200
O4: C2 1.360, C5 1.386
C5: O4 1.386, C6 1.329, H13 1.077
C6: C5 1.329, C7 1.470, H14 1.082
C7: C6 1.470, C8 1.510, C9 1.510, H15 1.079
C8: C7 1.510, C9 1.496, H16 1.079, H17 1.079
C9: C7 1.510, C8 1.496, H18 1.080, H19 1.079

Double bonds: C2=O3, C5=C6

SMILES: CC(=O)O/C=C\C1CC1

atom x y z
C1 -1.426 -1.159 -1.596
C2 -0.420 -0.711 -0.574
C3 0.439 -1.630 0.026
C4 1.352 -1.220 0.991
C5 1.424 0.112 1.373
C6 0.572 1.033 0.774
N7 0.700 2.381 1.209
N8 -0.058 3.193 0.672
N9 -0.701 4.026 0.250
C10 -0.345 0.626 -0.194
H11 -0.979 -1.857 -2.302
H12 -1.824 -0.315 -2.156
H13 -2.263 -1.667 -1.115
H14 0.392 -2.671 -0.265
H15 2.013 -1.942 1.448
H16 2.129 0.450 2.118
H17 -1.003 1.351 -0.658

Bonds of each atom but hydrogen, with their lengths:
C1: C2 1.502, H11 1.089, H12 1.088, H13 1.091
C2: C1 1.502, C3 1.394, C10 1.392
C3: C2 1.394, C4 1.390, H14 1.082
C4: C3 1.390, C5 1.388, H15 1.080
C5: C4 1.388, C6 1.390, H16 1.080
C6: C5 1.390, N7 1.422, C10 1.394
N7: C6 1.422, N8 1.234
N8: N7 1.234, N9 1.134
N9: N8 1.134
C10: C2 1.392, C6 1.394, H17 1.083

Double bonds: N7=N8, N8=N9
Aromatic bonds: C2:C3, C2:C10, C3:C4, C4:C5, C5:C6, C6:C10

SMILES: Cc1cccc(N=[N+]=[N-])c1